Effects of one substituent, computed (isolated molecules, 298.15 K, machine-learned potential, ±0.02 eV):

Bond dissociation enthalpy:

{"substituent": "ethyl", "molecule": "CCCOc1cccc(CC)c1", "product": "CCC[O] + CCc1c[c]ccc1", "bond_dissociation_enthalpy_ev": 4.415}
{"substituent": "isopropyl", "molecule": "CCCOc1cccc(C(C)C)c1", "product": "CCC[O] + CC(C)c1c[c]ccc1", "bond_dissociation_enthalpy_ev": 4.417}
{"substituent": "hydroxymethyl", "molecule": "CCCOc1cccc(CO)c1", "product": "CCC[O] + OCc1c[c]ccc1", "bond_dissociation_enthalpy_ev": 4.433}
{"substituent": "bromo", "molecule": "CCCOc1cccc(Br)c1", "product": "CCC[O] + Brc1c[c]ccc1", "bond_dissociation_enthalpy_ev": 4.436}
{"substituent": "cyano", "molecule": "CCCOc1cccc(C#N)c1", "product": "CCC[O] + N#Cc1c[c]ccc1", "bond_dissociation_enthalpy_ev": 4.470}

{"substituent": "methyl", "molecule": "CCOC(=O)c1cccc(N)c1", "product": "CCOC(=O)c1cc[c]c(N)c1 + [H]", "bond_dissociation_enthalpy_ev": 4.911}
{"substituent": "methoxy", "molecule": "COCOC(=O)c1cccc(N)c1", "product": "COCOC(=O)c1cc[c]c(N)c1 + [H]", "bond_dissociation_enthalpy_ev": 4.912}
{"substituent": "methylthio", "molecule": "CSCOC(=O)c1cccc(N)c1", "product": "CSCOC(=O)c1cc[c]c(N)c1 + [H]", "bond_dissociation_enthalpy_ev": 4.912}
{"substituent": "acetamido", "molecule": "CC(=O)NCOC(=O)c1cccc(N)c1", "product": "CC(=O)NCOC(=O)c1cc[c]c(N)c1 + [H]", "bond_dissociation_enthalpy_ev": 4.913}
{"substituent": "acetyl", "molecule": "CC(=O)COC(=O)c1cccc(N)c1", "product": "CC(=O)COC(=O)c1cc[c]c(N)c1 + [H]", "bond_dissociation_enthalpy_ev": 4.915}

Proton affinity:

{"substituent": "bromo", "molecule": "CS(=O)(=O)CNS(=O)(=O)CBr", "product": "CS(=O)(=O)CNS(=O)(=[OH+])CBr", "proton_affinity_ev": 8.452}
{"substituent": "formyl", "molecule": "CS(=O)(=O)CNS(=O)(=O)CC=O", "product": "CS(=O)(=O)CNS(=O)(=[OH+])CC=O", "proton_affinity_ev": 8.586}
{"substituent": "methyl", "molecule": "CCS(=O)(=O)NCS(C)(=O)=O", "product": "CCS(=O)(=[OH+])NCS(C)(=O)=O", "proton_affinity_ev": 8.692}
{"substituent": "tert-butyl", "molecule": "CC(C)(C)CS(=O)(=O)NCS(C)(=O)=O", "product": "CC(C)(C)CS(=O)(=[OH+])NCS(C)(=O)=O", "proton_affinity_ev": 8.740}
{"substituent": "acetoxy", "molecule": "CC(=O)OCS(=O)(=O)NCS(C)(=O)=O", "product": "CC(=O)OCS(=O)(=[OH+])NCS(C)(=O)=O", "proton_affinity_ev": 8.748}